Bond strengths of C=CCCOC=O, computed (gas phase, 298.15 K, machine-learned potential, ±1.8 kJ/mol)

bond  radicals formed       bond dissociation enthalpy (kJ/mol)
C-H   [CH]=CCCOC=O + [H]    465.7
C-H   C=[C]CCOC=O + [H]     452.7
C-C   [CH]=C + [CH2]COC=O   423.1
C-O   C=CCC[O] + [CH]=O     418.0
C-H   C=CCCO[C]=O + [H]     414.5
C-H   C=CC[CH]OC=O + [H]    411.7
C-O   [CH2]CC=C + [O]C=O    385.5
C-H   C=C[CH]COC=O + [H]    362.6
C-C   [CH2]C=C + [CH2]OC=O  313.8